# Calculated conformers (isolated molecules, atoms numbered as in the SMILES, hydrogens last, machine-learned potential, ±0.1 kcal/mol)

## CC(=O)/C(C)=C/CF

{"conformer": "1", "shape": "C1-C2-C4-C5 180°; C4-C6-C7-F8 147°", "delta_e_kcal_per_mol": 0.00}
{"conformer": "2", "shape": "C1-C2-C4-C5 179°; C4-C6-C7-F8 -157°", "delta_e_kcal_per_mol": 0.01}
{"conformer": "3", "shape": "C1-C2-C4-C5 -10°; C4-C6-C7-F8 140°", "delta_e_kcal_per_mol": 2.32}

17
CC(=O)/C(C)=C/CF conformer 1, 0.00 kcal/mol
C 2.35 0.36 0.50
C 1.34 0.58 -0.60
O 1.67 1.11 -1.65
C -0.07 0.15 -0.41
C -0.97 0.43 -1.58
C -0.46 -0.42 0.74
C -1.83 -0.88 1.08
F -1.74 -2.00 1.90
H 2.06 0.89 1.41
H 2.44 -0.69 0.74
H 3.31 0.74 0.16
H -1.05 1.51 -1.74
H -0.55 0.02 -2.49
H -1.97 0.03 -1.43
H 0.27 -0.57 1.53
H -2.37 -0.11 1.64
H -2.41 -1.15 0.20

17
CC(=O)/C(C)=C/CF conformer 2, 0.01 kcal/mol
C -1.46 0.55 -1.87
C -1.52 0.00 -0.47
O -2.58 -0.31 0.04
C -0.26 -0.15 0.33
C -0.44 -0.68 1.71
C 0.92 0.17 -0.22
C 2.25 0.05 0.45
F 3.14 0.92 -0.16
H -2.47 0.58 -2.26
H -1.04 1.56 -1.87
H -0.84 -0.07 -2.51
H 0.49 -0.73 2.26
H -1.15 -0.07 2.27
H -0.87 -1.68 1.68
H 0.97 0.53 -1.23
H 2.21 0.31 1.51
H 2.65 -0.96 0.35

17
CC(=O)/C(C)=C/CF conformer 3, 2.32 kcal/mol
C 2.47 -0.61 -0.05
C 1.44 0.45 0.26
O 1.78 1.53 0.70
C -0.00 0.13 0.01
C -0.34 -1.14 -0.73
C -0.90 1.01 0.47
C -2.38 0.93 0.33
F -2.97 1.34 1.52
H 2.28 -1.50 0.56
H 2.40 -0.92 -1.09
H 3.46 -0.22 0.16
H 0.02 -1.10 -1.76
H 0.13 -2.00 -0.26
H -1.41 -1.32 -0.77
H -0.53 1.88 0.98
H -2.73 1.60 -0.45
H -2.74 -0.08 0.12

## CC(=O)/C(C)=C\CF

{"conformer": "1", "shape": "C1-C2-C4-C5 -1°; C4-C6-C7-F8 -179°", "delta_e_kcal_per_mol": 0.00}
{"conformer": "2", "shape": "C1-C2-C4-C5 179°; C4-C6-C7-F8 -173°", "delta_e_kcal_per_mol": 2.88}
{"conformer": "3", "shape": "C1-C2-C4-C5 -48°; C4-C6-C7-F8 -62°", "delta_e_kcal_per_mol": 4.12}

17
CC(=O)/C(C)=C\CF conformer 1, 0.00 kcal/mol
C -0.80 -1.97 0.93
C -0.68 -0.48 0.71
O -1.37 0.30 1.35
C 0.30 0.01 -0.29
C 1.15 -0.99 -1.03
C 0.42 1.32 -0.52
C -0.34 2.43 0.13
F 0.10 3.63 -0.43
H 0.16 -2.38 1.25
H -1.55 -2.16 1.69
H -1.06 -2.47 0.00
H 1.77 -1.57 -0.35
H 0.54 -1.70 -1.59
H 1.80 -0.48 -1.74
H 1.14 1.66 -1.26
H -0.17 2.48 1.20
H -1.41 2.36 -0.04

17
CC(=O)/C(C)=C\CF conformer 2, 2.88 kcal/mol
C -0.48 1.92 0.34
C -0.96 0.56 0.76
O -1.91 0.45 1.51
C -0.29 -0.68 0.26
C -0.89 -1.95 0.80
C 0.75 -0.73 -0.58
C 1.52 0.37 -1.25
F 2.41 -0.21 -2.14
H -0.67 2.08 -0.72
H -1.03 2.67 0.91
H 0.58 2.05 0.52
H -1.93 -2.04 0.49
H -0.88 -1.95 1.89
H -0.34 -2.82 0.43
H 1.13 -1.71 -0.85
H 2.11 0.95 -0.54
H 0.89 1.05 -1.82

17
CC(=O)/C(C)=C\CF conformer 3, 4.12 kcal/mol
C 1.44 0.00 1.61
C 0.03 0.13 1.10
O -0.93 0.02 1.84
C -0.14 0.43 -0.36
C 0.69 1.55 -0.93
C -0.95 -0.31 -1.12
C -1.72 -1.50 -0.61
F -0.82 -2.48 -0.17
H 1.95 0.97 1.55
H 2.00 -0.70 0.99
H 1.43 -0.33 2.64
H 0.55 2.46 -0.35
H 0.42 1.74 -1.96
H 1.75 1.30 -0.89
H -1.03 -0.09 -2.17
H -2.31 -1.95 -1.40
H -2.35 -1.24 0.23

## CC(C)(C)[C@@H]1CCC[C@H](C#Cc2ccnnc2CO)ON1

{"conformer": "1", "shape": "C1-C2-C5-C6 -55°; N16-C17-C18-O19 -119°; C17-C18-O19-H43 -95°", "delta_e_kcal_per_mol": 0.00}
{"conformer": "2", "shape": "C1-C2-C5-C6 65°; N16-C17-C18-O19 120°; C17-C18-O19-H43 90°", "delta_e_kcal_per_mol": 0.18}
{"conformer": "3", "shape": "C1-C2-C5-C6 -172°; N16-C17-C18-O19 2°; C17-C18-O19-H43 -2°; hydrogen bond O19-H···N16 1.99 Å", "delta_e_kcal_per_mol": 0.26}
{"conformer": "4", "shape": "C1-C2-C5-C6 -170°; N16-C17-C18-O19 0°; C17-C18-O19-H43 0°; hydrogen bond O19-H···N16 1.99 Å", "delta_e_kcal_per_mol": 0.29}
{"conformer": "5", "shape": "C1-C2-C5-C6 69°; N16-C17-C18-O19 -2°; C17-C18-O19-H43 3°; hydrogen bond O19-H···N16 2.00 Å", "delta_e_kcal_per_mol": 1.44}

## COC[C@@H](CCN)OC(C)=O

{"conformer": "1", "shape": "C1-O2-C3-C4 -178°; O2-C3-C4-C5 -48°; C3-C4-C5-C6 -55°; C4-C5-C6-N7 -55°; C5-C6-N7-H22 -65°", "delta_e_kcal_per_mol": 0.00}
{"conformer": "2", "shape": "C1-O2-C3-C4 178°; O2-C3-C4-C5 173°; C3-C4-C5-C6 -178°; C4-C5-C6-N7 -179°; C5-C6-N7-H22 -67°", "delta_e_kcal_per_mol": 0.71}
{"conformer": "3", "shape": "C1-O2-C3-C4 -178°; O2-C3-C4-C5 -54°; C3-C4-C5-C6 -174°; C4-C5-C6-N7 179°; C5-C6-N7-H22 -66°", "delta_e_kcal_per_mol": 0.80}
{"conformer": "4", "shape": "C1-O2-C3-C4 177°; O2-C3-C4-C5 167°; C3-C4-C5-C6 54°; C4-C5-C6-N7 69°; C5-C6-N7-H22 -64°", "delta_e_kcal_per_mol": 1.16}
{"conformer": "5", "shape": "C1-O2-C3-C4 -79°; O2-C3-C4-C5 -174°; C3-C4-C5-C6 -75°; C4-C5-C6-N7 75°; C5-C6-N7-H22 -176°", "delta_e_kcal_per_mol": 1.46}

## COc1ccc(/C=N/C(=O)CC(C)(C)C)cc1

{"conformer": "1", "shape": "C1-O2-C3-C4 180°; C5-C6-C7-N8 2°; C7-N8-C9-O10 43°; N8-C9-C11-C12 176°; C9-C11-C12-C13 64°", "delta_e_kcal_per_mol": 0.00}
{"conformer": "2", "shape": "C1-O2-C3-C4 0°; C5-C6-C7-N8 0°; C7-N8-C9-O10 -39°; N8-C9-C11-C12 -176°; C9-C11-C12-C13 178°", "delta_e_kcal_per_mol": 0.15}
{"conformer": "3", "shape": "C1-O2-C3-C4 1°; C5-C6-C7-N8 2°; C7-N8-C9-O10 44°; N8-C9-C11-C12 -94°; C9-C11-C12-C13 60°", "delta_e_kcal_per_mol": 0.18}
{"conformer": "4", "shape": "C1-O2-C3-C4 180°; C5-C6-C7-N8 178°; C7-N8-C9-O10 35°; N8-C9-C11-C12 77°; C9-C11-C12-C13 -71°", "delta_e_kcal_per_mol": 0.64}
{"conformer": "5", "shape": "C1-O2-C3-C4 180°; C5-C6-C7-N8 180°; C7-N8-C9-O10 0°; N8-C9-C11-C12 179°; C9-C11-C12-C13 62°", "delta_e_kcal_per_mol": 0.82}

## C=C[C@@H](O/C=C/C(N)=O)c1ccc(F)cc1

{"conformer": "1", "shape": "C1-C2-C3-O4 -131°; C2-C3-O4-C5 -163°; C3-O4-C5-C6 -3°; C5-C6-C7-N8 178°; C6-C7-N8-H23 -171°", "delta_e_kcal_per_mol": 0.00}
{"conformer": "2", "shape": "C1-C2-C3-O4 123°; C2-C3-O4-C5 -166°; C3-O4-C5-C6 -3°; C5-C6-C7-N8 179°; C6-C7-N8-H23 -172°", "delta_e_kcal_per_mol": 0.26}
{"conformer": "3", "shape": "C1-C2-C3-O4 -1°; C2-C3-O4-C5 -168°; C3-O4-C5-C6 -173°; C5-C6-C7-N8 -178°; C6-C7-N8-H23 13°", "delta_e_kcal_per_mol": 1.06}
{"conformer": "4", "shape": "C1-C2-C3-O4 133°; C2-C3-O4-C5 -76°; C3-O4-C5-C6 1°; C5-C6-C7-N8 -179°; C6-C7-N8-H23 171°", "delta_e_kcal_per_mol": 1.21}
{"conformer": "5", "shape": "C1-C2-C3-O4 123°; C2-C3-O4-C5 -170°; C3-O4-C5-C6 -175°; C5-C6-C7-N8 -179°; C6-C7-N8-H23 174°", "delta_e_kcal_per_mol": 1.37}